Bond dissociation enthalpies, calculated (isolated molecules, 298.15 K, some bonds left out, ±1.8 kJ/mol):

**OCC(O)(O)B(O)O**

bond,radicals formed,bond dissociation enthalpy (kJ/mol)
C-O,[OH] + [CH2]C(O)(O)B(O)O,407
C-C,[CH2]O + OB(O)[C](O)O,308
C-O,OC[C](O)B(O)O + [OH],364
C-B,OC[C](O)O + O[B]O,412
B-O,O[B]C(O)(O)CO + [OH],638
O-H,[O]CC(O)(O)B(O)O + [H],453
C-H,O[CH]C(O)(O)B(O)O + [H],396

**O=[N+]([O-])CCBr**

bond,radicals formed,bond dissociation enthalpy (kJ/mol)
C-C,[CH2][N+](=O)[O-] + [CH2]Br,369
C-Br,[CH2]C[N+](=O)[O-] + [Br],292
C-H,O=[N+]([O-])[CH]CBr + [H],402
C-H,O=[N+]([O-])C[CH]Br + [H],413
C-N,O=[N+][O-] + [CH2]CBr,239

**C=C(C)C(C)=C=O**

bond,radicals formed,bond dissociation enthalpy (kJ/mol)
C-C,C=[C]C(C)=C=O + [CH3],408
C-C,C=[C]C + C[C]=C=O,429
C-C,C=C(C)[C]=C=O + [CH3],361
C-H,[CH]=C(C)C(C)=C=O + [H],472
C-H,[CH2]C(=C)C(C)=C=O + [H],380
C-H,[CH2]C(=C=O)C(=C)C + [H],389